## Conformers (computed, gas phase, atoms numbered as in the SMILES, hydrogens last, from a machine-learned potential, ±0.4 kJ/mol)

### CC(=O)Nc1cccc(S[C@H]2C[C@H]3CC[C@H]3[C@](C)(C=O)O2)n1

{"conformer": "1", "shape": "C1-C2-N4-C5 -175°; C2-N4-C5-C6 -2°; C8-C9-S10-C11 10°; C9-S10-C11-C12 163°; C16-C17-C19-O20 -123°; S10 on C11 equatorial; C14 on C13 axial; C15 on C16 axial; C18 on C17 equatorial; C19 on C17 axial", "delta_e_kj_per_mol": 0.0}
{"conformer": "2", "shape": "C1-C2-N4-C5 177°; C2-N4-C5-C6 2°; C8-C9-S10-C11 4°; C9-S10-C11-C12 165°; C16-C17-C19-O20 12°", "delta_e_kj_per_mol": 2.0}
{"conformer": "3", "shape": "C1-C2-N4-C5 177°; C2-N4-C5-C6 2°; C8-C9-S10-C11 4°; C9-S10-C11-C12 165°; C16-C17-C19-O20 12°", "delta_e_kj_per_mol": 2.0}
{"conformer": "4", "shape": "C1-C2-N4-C5 178°; C2-N4-C5-C6 2°; C8-C9-S10-C11 35°; C9-S10-C11-C12 163°; C16-C17-C19-O20 26°", "delta_e_kj_per_mol": 2.5}
{"conformer": "5", "shape": "C1-C2-N4-C5 177°; C2-N4-C5-C6 1°; C8-C9-S10-C11 80°; C9-S10-C11-C12 170°; C16-C17-C19-O20 -126°", "delta_e_kj_per_mol": 12.0}

### CC(=O)Nc1cccc(S[C@H]2C[C@H]3CC[C@H]3[C@@](C)(C=O)O2)n1

{"conformer": "1", "shape": "C1-C2-N4-C5 178°; C2-N4-C5-C6 2°; C8-C9-S10-C11 -174°; C9-S10-C11-C12 77°; C16-C17-C19-O20 -75°; S10 on C11 equatorial; C14 on C13 axial; C15 on C16 axial; C18 on C17 axial; C19 on C17 equatorial", "delta_e_kj_per_mol": 0.0}
{"conformer": "2", "shape": "C1-C2-N4-C5 180°; C2-N4-C5-C6 1°; C8-C9-S10-C11 171°; C9-S10-C11-C12 163°; C16-C17-C19-O20 -73°", "delta_e_kj_per_mol": 9.8}
{"conformer": "3", "shape": "C1-C2-N4-C5 177°; C2-N4-C5-C6 2°; C8-C9-S10-C11 -50°; C9-S10-C11-C12 -55°; C16-C17-C19-O20 109°; S10 on C11 equatorial; C14 on C13 axial; C15 on C16 axial; C18 on C17 axial; C19 on C17 equatorial", "delta_e_kj_per_mol": 9.9}
{"conformer": "4", "shape": "C1-C2-N4-C5 -177°; C2-N4-C5-C6 0°; C8-C9-S10-C11 166°; C9-S10-C11-C12 164°; C16-C17-C19-O20 -47°", "delta_e_kj_per_mol": 11.4}
{"conformer": "5", "shape": "C1-C2-N4-C5 -177°; C2-N4-C5-C6 1°; C8-C9-S10-C11 164°; C9-S10-C11-C12 165°; C16-C17-C19-O20 -32°; S10 on C11 axial; C14 on C13 axial; C15 on C16 equatorial; C18 on C17 equatorial; C19 on C17 axial", "delta_e_kj_per_mol": 12.6}

### CC(=O)Nc1cccc(SCc2ccc(C(F)(F)F)cc2)c1

{"conformer": "1", "shape": "C1-C2-N4-C5 178°; C2-N4-C5-C6 2°; C8-C9-S10-C11 94°; C9-S10-C11-C12 56°; S10-C11-C12-C13 -100°", "delta_e_kj_per_mol": 0.0}
{"conformer": "2", "shape": "C1-C2-N4-C5 -179°; C2-N4-C5-C6 0°; C8-C9-S10-C11 -92°; C9-S10-C11-C12 -56°; S10-C11-C12-C13 -74°", "delta_e_kj_per_mol": 0.1}
{"conformer": "3", "shape": "C1-C2-N4-C5 174°; C2-N4-C5-C6 -158°; C8-C9-S10-C11 139°; C9-S10-C11-C12 -57°; S10-C11-C12-C13 -64°", "delta_e_kj_per_mol": 2.2}
{"conformer": "4", "shape": "C1-C2-N4-C5 -179°; C2-N4-C5-C6 163°; C8-C9-S10-C11 -141°; C9-S10-C11-C12 57°; S10-C11-C12-C13 64°", "delta_e_kj_per_mol": 2.2}
{"conformer": "5", "shape": "C1-C2-N4-C5 -180°; C2-N4-C5-C6 -171°; C8-C9-S10-C11 151°; C9-S10-C11-C12 -59°; S10-C11-C12-C13 -56°", "delta_e_kj_per_mol": 2.5}

### CC(=O)Nc1cccc2[nH]cnc12

{"conformer": "1", "shape": "C1-C2-N4-C5 178°; C2-N4-C5-C6 1°", "delta_e_kj_per_mol": 0.0}
{"conformer": "2", "shape": "C1-C2-N4-C5 0°; C2-N4-C5-C6 0°", "delta_e_kj_per_mol": 17.4}